Bond strengths, calculated (isolated molecules, 298.15 K, from a machine-learned potential, ±0.5 kcal/mol):

**CNC1(S)CC1CO**

bond	radicals formed	bond dissociation enthalpy (kcal/mol)
C-N	[CH3] + [NH]C1(S)CC1CO	77.8
C-N	C[NH] + OCC1C[C]1S	88.8
C-S	CN[C]1CC1CO + [SH]	77.3
C-C	CNC1(S)[CH]C1 + [CH2]O	98.0
C-O	[CH2]C1CC1(S)NC + [OH]	93.2
C-H	[CH2]NC1(S)CC1CO + [H]	94.8
N-H	C[N]C1(S)CC1CO + [H]	92.8
S-H	CNC1([S])CC1CO + [H]	82.8
C-H	CNC1(S)[CH]C1CO + [H]	109.4
C-H	CNC1(S)C[C]1CO + [H]	107.4
C-H	CNC1(S)CC1[CH]O + [H]	91.1
O-H	CNC1(S)CC1C[O] + [H]	105.9

**C=Cc1c[nH]c2cc(CO)ccc12**

bond	radicals formed	bond dissociation enthalpy (kcal/mol)
C-C	[CH]=C + OCc1ccc2[c]c[nH]c2c1	123.6
C-C	C=Cc1c[nH]c2c[c]ccc12 + [CH2]O	99.7
C-O	[CH2]c1ccc2c(C=C)c[nH]c2c1 + [OH]	80.9
C-H	[CH]=Cc1c[nH]c2cc(CO)ccc12 + [H]	111.0
C-H	C=[C]c1c[nH]c2cc(CO)ccc12 + [H]	103.2
C-H	C=Cc1[c][nH]c2cc(CO)ccc12 + [H]	119.3
N-H	C=CC1=C[N]c2cc(CO)ccc21 + [H]	86.5
C-H	C=Cc1c[nH]c2[c]c(CO)ccc12 + [H]	114.2
C-H	C=Cc1c[nH]c2cc([CH]O)ccc12 + [H]	82.8
O-H	C=Cc1c[nH]c2cc(C[O])ccc12 + [H]	104.5
C-H	C=Cc1c[nH]c2cc(CO)[c]cc12 + [H]	113.0
C-H	C=Cc1c[nH]c2cc(CO)c[c]c12 + [H]	111.7